Computed bonds broken and formed (isolated molecules, 298.15 K, bond dissociation enthalpies in kcal/mol, from a machine-learned potential, ±0.5 kcal/mol):

CN(C)C(Cl)CO + OO (hydrogen peroxide) → O (water) + CN(C)C(Cl)C(O)O; broken H-C in CN(C)C(Cl)CO 94.6, O-O in OO (hydrogen peroxide) 50.1; formed H-O in O (water) 118.6, C-O in CN(C)C(Cl)C(O)O 97.2; ΔH 144.7 - 215.8 = -71.1 kcal/mol

C#CC(C)CC(=O)O + ClCl (chlorine) → CCl (chloromethane) + C#CC(Cl)CC(=O)O; broken C-C in C#CC(C)CC(=O)O 78.8, Cl-Cl in ClCl (chlorine) 57.8; formed C-Cl in CCl (chloromethane) 83.6, C-Cl in C#CC(Cl)CC(=O)O 69.9; ΔH 136.6 - 153.5 = -16.9 kcal/mol